**Enthalpies of isomers, calculated (isolated molecules, 298.15 K, ±0.008 eV)**

**C7H10O3**

{"isomer": "CC(=O)O[C@@H]1C[C@H]1/C=C\\O", "enthalpy_above_the_lowest_of_these_ev": 0.000}
{"isomer": "CC(=O)O[C@@H]1C[C@@H]1/C=C\\O", "enthalpy_above_the_lowest_of_these_ev": 0.124}
{"isomer": "CC(=O)O[C@@H]1C[C@H]1/C=C/O", "enthalpy_above_the_lowest_of_these_ev": 0.252}
{"isomer": "CC(=O)O[C@@H]1C[C@@H]1/C=C/O", "enthalpy_above_the_lowest_of_these_ev": 0.269}

**C4H6ClFO**

{"isomer": "CO[C@@H]1C[C@]1(F)Cl", "enthalpy_above_the_lowest_of_these_ev": 0.000}
{"isomer": "CO[C@@H]1C[C@@]1(F)Cl", "enthalpy_above_the_lowest_of_these_ev": 0.025}